Calculated electron affinities of radicals (gas phase, 298.15 K, from a machine-learned potential, ±2 kJ/mol):

radical            anion               electron affinity (kJ/mol)
C=CC1CC(C[NH])CO1  C=CC1CC(C[NH-])CO1  98
C=CC1C[C](C=O)CO1  C=CC1C[C-](C=O)CO1  182
C=CC1CC(C[O])CO1   C=CC1CC(C[O-])CO1   206